Tautomers (calculated, isolated molecules, 298.15 K, ±0.019 eV)

tautomer A,tautomer B,ΔH (A to B) (eV),ΔG (A to B) (eV)
Clc1cc(Oc2ccccc2)n[nH]1,Clc1cc(Oc2ccccc2)[nH]n1,-0.008,-0.012
Clc1cc[nH]n1,Clc1ccn[nH]1,0.060,0.058